Computed bonds broken and formed (isolated molecules, 298.15 K, bond dissociation enthalpies in kJ/mol, ±2 kJ/mol):

CN(C)C1C(=O)NC(=O)C1C(N)=O + C → CNC(=O)C1C(=O)NC(=O)C1N(C)C + [H][H]
Broken: N-H in CN(C)C1C(=O)NC(=O)C1C(N)=O 480.1, C-H in C 438.0
Formed: N-C in CNC(=O)C1C(=O)NC(=O)C1N(C)C 408.9, H-H in [H][H] 435.4
ΔH = 918.1 - 844.3 = 73.8 kJ/mol

CC(C)c1cccc(NCC2CC2)c1 + O → Oc1cccc(NCC2CC2)c1 + CCC
Broken: C-C in CC(C)c1cccc(NCC2CC2)c1 419.7, O-H in O 496.4
Formed: C-O in Oc1cccc(NCC2CC2)c1 466.8, C-H in CCC 411.8
ΔH = 916.1 - 878.6 = 37.5 kJ/mol